**Effects of one substituent (computed, gas phase, 298.15 K, from a machine-learned potential, ±1.9 kJ/mol)**

Bond dissociation enthalpy

substituent	molecule	product	bond dissociation enthalpy (kJ/mol)
H	COC(C)(OC)SC	C[O] + CO[C](C)SC	356.4
trifluoromethoxy	COC(COC(F)(F)F)(OC)SC	C[O] + CO[C](COC(F)(F)F)SC	349.6
chloro	COC(CCl)(OC)SC	C[O] + CO[C](CCl)SC	345.0
methylsulfinyl	COC(CS(C)=O)(OC)SC	C[O] + CO[C](CS(C)=O)SC	342.7
benzyl	COC(CCc1ccccc1)(OC)SC	C[O] + CO[C](CCc1ccccc1)SC	352.4

substituent	molecule	product	bond dissociation enthalpy (kJ/mol)
fluoromethyl	C=CCCCF	C=CC[CH]CF + [H]	420.5
mercapto	C=CCCS	C=CC[CH]S + [H]	391.4
ethyl	C=CCCCC	C=CC[CH]CC + [H]	415.3
acetamido	C=CCCNC(C)=O	C=CC[CH]NC(C)=O + [H]	393.3
trifluoromethoxy	C=CCCOC(F)(F)F	C=CC[CH]OC(F)(F)F + [H]	415.1

Proton affinity

substituent	molecule	product	proton affinity (kJ/mol)
nitro	O=[N+]([O-])c1ccnc([N+](=O)[O-])c1	O=[N+]([O-])c1cc[nH+]c([N+](=O)[O-])c1	822.8
fluoro	O=[N+]([O-])c1ccnc(F)c1	O=[N+]([O-])c1cc[nH+]c(F)c1	831.2
ethyl	CCc1cc([N+](=O)[O-])ccn1	CCc1cc([N+](=O)[O-])cc[nH+]1	898.1
H	O=[N+]([O-])c1ccncc1	O=[N+]([O-])c1cc[nH+]cc1	874.1
acetyl	CC(=O)c1cc([N+](=O)[O-])ccn1	CC(=O)c1cc([N+](=O)[O-])cc[nH+]1	880.5